# Conformers, computed (isolated molecules, atoms numbered as in the SMILES, hydrogens last, from a machine-learned potential, ±0.004 eV)

## CC#CN(C(=O)O)C(F)(F)F

conformer	shape	ΔE (eV)
1	C3-N4-C5-O6 180°; N4-C5-O7-H15 180°; C3-N4-C8-F9 0°	0.000
2	C3-N4-C5-O6 0°; N4-C5-O7-H15 -180°; C3-N4-C8-F9 -119°	0.023
3	C3-N4-C5-O6 180°; N4-C5-O7-H15 0°; C3-N4-C8-F9 0°	0.072

15
CC#CN(C(=O)O)C(F)(F)F conformer 1, 0.000 eV
C -0.565 0.991 -2.840
C -0.258 0.534 -1.489
C -0.006 0.159 -0.376
N 0.288 -0.265 0.883
C -0.632 -0.938 1.683
O -0.396 -1.323 2.792
O -1.795 -1.085 1.039
C 1.594 -0.026 1.433
F 2.326 0.614 0.538
F 1.530 0.715 2.529
F 2.206 -1.161 1.739
H 0.303 1.488 -3.269
H -0.830 0.154 -3.482
H -1.392 1.699 -2.832
H -2.370 -1.557 1.654

15
CC#CN(C(=O)O)C(F)(F)F conformer 2, 0.023 eV
C -0.452 -3.135 -0.329
C -0.250 -1.698 -0.189
C -0.085 -0.513 -0.076
N 0.106 0.827 0.064
C 0.624 1.296 1.272
O 0.906 0.586 2.192
O 0.755 2.629 1.249
C -0.219 1.706 -1.024
F 0.846 2.375 -1.448
F -0.689 0.993 -2.031
F -1.142 2.594 -0.675
H -0.874 -3.357 -1.307
H 0.491 -3.670 -0.235
H -1.138 -3.504 0.430
H 1.120 2.873 2.106

15
CC#CN(C(=O)O)C(F)(F)F conformer 3, 0.072 eV
C -1.416 0.339 -2.576
C -0.694 0.152 -1.321
C -0.077 -0.019 -0.301
N 0.554 -0.160 0.891
C 0.057 0.446 2.069
O 0.600 0.331 3.123
O -1.063 1.145 1.880
C 1.755 -0.940 0.986
F 2.045 -1.420 -0.214
F 1.609 -1.957 1.819
F 2.777 -0.208 1.401
H -0.737 0.668 -3.360
H -1.896 -0.584 -2.891
H -2.185 1.100 -2.455
H -1.328 1.106 0.951

## CC#CN(C(=O)O)N(C)C

conformer	shape	ΔE (eV)
1	C3-N4-C5-O6 0°; N4-C5-O7-H14 0°; C3-N4-N8-C9 62°	0.000
2	C3-N4-C5-O6 0°; N4-C5-O7-H14 -180°; C3-N4-N8-C9 62°	0.129
3	C3-N4-C5-O6 180°; N4-C5-O7-H14 180°; C3-N4-N8-C9 62°	0.138
4	C3-N4-C5-O6 -180°; N4-C5-O7-H14 -180°; C3-N4-N8-C9 -116°	0.155
5	C3-N4-C5-O6 -179°; N4-C5-O7-H14 0°; C3-N4-N8-C9 -117°	0.196

## CC#CN(C(=O)O)[S@](C)=O

conformer	shape	ΔE (eV)
1	C3-N4-C5-O6 -4°; N4-C5-O7-H14 7°; C3-N4-S8-C9 -89°; hydrogen bond O7-H···O10 1.71 Å	0.000
2	C3-N4-C5-O6 -7°; N4-C5-O7-H14 -180°; C3-N4-S8-C9 51°	0.001
3	C3-N4-C5-O6 -170°; N4-C5-O7-H14 -179°; C3-N4-S8-C9 91°	0.006
4	C3-N4-C5-O6 -175°; N4-C5-O7-H14 1°; C3-N4-S8-C9 101°	0.054
5	C3-N4-C5-O6 -177°; N4-C5-O7-H14 180°; C3-N4-S8-C9 -136°	0.084

17
CC#CN(C(=O)O)[S@](C)=O conformer 1, 0.000 eV
C -0.035 2.599 -2.312
C 0.067 1.690 -1.175
C 0.138 0.978 -0.207
N 0.262 0.126 0.844
C -0.748 0.135 1.857
O -1.646 0.918 1.827
O -0.577 -0.775 2.806
S 1.289 -1.215 0.524
C 0.047 -2.330 -0.127
O 1.665 -1.770 1.841
H -0.982 3.133 -2.271
H 0.772 3.329 -2.304
H 0.003 2.051 -3.251
H 0.284 -1.239 2.706
H -0.695 -2.516 0.647
H 0.557 -3.251 -0.400
H -0.400 -1.864 -1.004

17
CC#CN(C(=O)O)[S@](C)=O conformer 2, 0.001 eV
C 1.003 -2.823 0.899
C 0.391 -1.524 0.643
C -0.125 -0.452 0.462
N -0.647 0.774 0.194
C -1.702 1.217 0.991
O -2.257 0.545 1.812
O -2.026 2.487 0.694
S 0.290 1.917 -0.743
C 0.629 0.773 -2.075
O 1.569 2.141 -0.075
H 1.041 -3.020 1.968
H 2.022 -2.840 0.518
H 0.444 -3.623 0.419
H -2.749 2.712 1.289
H -0.306 0.464 -2.535
H 1.242 1.330 -2.780
H 1.180 -0.076 -1.679

17
CC#CN(C(=O)O)[S@](C)=O conformer 3, 0.006 eV
C -2.973 -1.000 -0.972
C -1.573 -0.683 -0.715
C -0.406 -0.452 -0.525
N 0.872 -0.068 -0.322
C 1.910 -0.905 -0.002
O 2.997 -0.498 0.335
O 1.575 -2.198 -0.100
S 1.254 1.667 -0.342
C 1.005 1.903 1.416
O 0.114 2.296 -1.001
H -3.062 -2.002 -1.386
H -3.565 -0.950 -0.060
H -3.389 -0.298 -1.692
H 2.365 -2.689 0.153
H -0.016 1.609 1.649
H 1.155 2.963 1.612
H 1.738 1.305 1.953

17
CC#CN(C(=O)O)[S@](C)=O conformer 4, 0.054 eV
C 2.068 1.395 -2.119
C 1.108 0.980 -1.102
C 0.306 0.628 -0.272
N -0.593 0.240 0.653
C -0.460 0.485 2.014
O -1.244 0.041 2.809
O 0.595 1.228 2.361
S -2.073 -0.593 0.138
C -1.497 -2.236 0.555
O -2.048 -0.507 -1.319
H 1.860 2.402 -2.472
H 3.081 1.366 -1.723
H 2.019 0.715 -2.967
H 1.087 1.482 1.568
H -0.608 -2.437 -0.038
H -2.300 -2.920 0.289
H -1.299 -2.271 1.624